# Conformers (calculated, isolated molecules, atoms numbered as in the SMILES, hydrogens last, ±0.4 kJ/mol)

## COB(O)/C=C(/c1nnn[nH]1)C(C)(C)C

{"conformer": "1", "shape": "C1-O2-B3-O4 3°; O2-B3-O4-H19 -180°; O2-B3-C5-C6 89°; C5-C6-C7-N8 144°; C5-C6-C12-C13 -108°", "delta_e_kj_per_mol": 0.0}
{"conformer": "2", "shape": "C1-O2-B3-O4 -180°; O2-B3-O4-H19 0°; O2-B3-C5-C6 -98°; C5-C6-C7-N8 -57°; C5-C6-C12-C13 4°", "delta_e_kj_per_mol": 4.4}
{"conformer": "3", "shape": "C1-O2-B3-O4 -3°; O2-B3-O4-H19 1°; O2-B3-C5-C6 -85°; C5-C6-C7-N8 -140°; C5-C6-C12-C13 -133°", "delta_e_kj_per_mol": 6.8}

## COB(O)/C=C(\c1nnn[nH]1)C(C)(C)C

{"conformer": "1", "shape": "C1-O2-B3-O4 -1°; O2-B3-O4-H19 -179°; O2-B3-C5-C6 -152°; C5-C6-C7-N8 -53°; C5-C6-C12-C13 124°; hydrogen bond O4-H···N8 1.89 Å", "delta_e_kj_per_mol": 0.0}
{"conformer": "2", "shape": "C1-O2-B3-O4 1°; O2-B3-O4-H19 -179°; O2-B3-C5-C6 45°; C5-C6-C7-N8 155°; C5-C6-C12-C13 129°; hydrogen bond N11-H···O2 1.83 Å", "delta_e_kj_per_mol": 1.3}
{"conformer": "3", "shape": "C1-O2-B3-O4 -179°; O2-B3-O4-H19 2°; O2-B3-C5-C6 -137°; C5-C6-C7-N8 153°; C5-C6-C12-C13 129°; hydrogen bond N11-H···O4 1.86 Å", "delta_e_kj_per_mol": 3.5}
{"conformer": "4", "shape": "C1-O2-B3-O4 -179°; O2-B3-O4-H19 178°; O2-B3-C5-C6 -144°; C5-C6-C7-N8 -60°; C5-C6-C12-C13 -118°; hydrogen bond O4-H···N8 1.97 Å", "delta_e_kj_per_mol": 17.5}